Enthalpies of isomers of C5H8N2O3, computed (gas phase, 298.15 K, from a machine-learned potential, ±0.8 kJ/mol)

isomer	relative enthalpy (kJ/mol)
COC(=O)/C=N\C(=O)CN	0.0
COC(=O)/C=N/C(=O)CN	8.9